Calculated isomers (isolated molecules, 298.15 K)

C9H14O3 (±0.2 kcal/mol):

{"isomer": "C=C[C@@H](CC)O/C=C\\CC(=O)O", "delta_h_relative_to_the_lowest_isomer_listed_kcal_per_mol": 0.0}
{"isomer": "C=C[C@@H](CC)O/C=C/CC(=O)O", "delta_h_relative_to_the_lowest_isomer_listed_kcal_per_mol": 0.6}

C6H10FNO (±0.4 kcal/mol):

{"isomer": "CCC[C@@](O)(C#N)CF", "delta_h_relative_to_the_lowest_isomer_listed_kcal_per_mol": 0.0}
{"isomer": "C=CCC/C(CF)=N\\O", "delta_h_relative_to_the_lowest_isomer_listed_kcal_per_mol": 42.9}

C13H16N2S (±0.7 kcal/mol):

{"isomer": "CSc1ccc(C(C)(C)C)c2cncnc12", "delta_h_relative_to_the_lowest_isomer_listed_kcal_per_mol": 3.9}
{"isomer": "c1snc2cnc(CCC3CCCC3)cc12", "delta_h_relative_to_the_lowest_isomer_listed_kcal_per_mol": 11.3}
{"isomer": "C[C@@]1(Sc2ccncc2)CCC[C@@H](C#N)C1", "delta_h_relative_to_the_lowest_isomer_listed_kcal_per_mol": 6.7}
{"isomer": "CSc1cncc2cc(C)cc(N(C)C)c12", "delta_h_relative_to_the_lowest_isomer_listed_kcal_per_mol": 15.3}
{"isomer": "NC[C@@H](Cc1ccc(N)cc1)c1cccs1", "delta_h_relative_to_the_lowest_isomer_listed_kcal_per_mol": 5.9}
{"isomer": "CC(C)(C)CSc1ccc2ncncc2c1", "delta_h_relative_to_the_lowest_isomer_listed_kcal_per_mol": 0.0}

C13H14ClNO2 (±0.3 kcal/mol):

{"isomer": "C=C[C@@H](CC(=O)O)N/C=C/c1ccc(Cl)cc1", "delta_h_relative_to_the_lowest_isomer_listed_kcal_per_mol": 0.0}
{"isomer": "C=C[C@@H](CC(=O)O)N/C=C\\c1ccc(Cl)cc1", "delta_h_relative_to_the_lowest_isomer_listed_kcal_per_mol": 1.2}

C12H9F (±0.2 kcal/mol):

{"isomer": "C#C/C=C/C=C/c1ccc(F)cc1", "delta_h_relative_to_the_lowest_isomer_listed_kcal_per_mol": 0.4}
{"isomer": "C#C/C=C/C=C\\c1ccc(F)cc1", "delta_h_relative_to_the_lowest_isomer_listed_kcal_per_mol": 2.8}
{"isomer": "C#C/C=C\\C=C/c1ccc(F)cc1", "delta_h_relative_to_the_lowest_isomer_listed_kcal_per_mol": 2.7}
{"isomer": "C#C/C=C\\C=C\\c1ccc(F)cc1", "delta_h_relative_to_the_lowest_isomer_listed_kcal_per_mol": 0.0}

C5H6BrCl (±0.3 kcal/mol):

{"isomer": "C#CCC[C@@H](Cl)Br", "delta_h_relative_to_the_lowest_isomer_listed_kcal_per_mol": 30.4}
{"isomer": "Cl[C@@H]1CCC=C1Br", "delta_h_relative_to_the_lowest_isomer_listed_kcal_per_mol": 0.0}
{"isomer": "Cl/C=C(\\Br)C1CC1", "delta_h_relative_to_the_lowest_isomer_listed_kcal_per_mol": 24.8}
{"isomer": "C#CC[C@@H](Br)CCl", "delta_h_relative_to_the_lowest_isomer_listed_kcal_per_mol": 28.1}